## Calculated acidities (gas phase, 298.15 K, ±2 kJ/mol)

### CC(=O)CS(=O)(=O)NCBr

ion formed: atom | deprotonation enthalpy (kJ/mol)
- CC(=O)[CH-]S(=O)(=O)NCBr: C | 1400

### CC(=O)CS(=O)(=O)NCC(C)C

- CC(=O)CS(=O)(=O)[N-]CC(C)C: N | 1422
- CC(=O)[CH-]S(=O)(=O)NCC(C)C: C | 1430
- [CH2-]C(=O)CS(=O)(=O)NCC(C)C: C | 1444

### CC(=O)CS(=O)(=O)NCC(F)(F)F

- CC(=O)[CH-]S(=O)(=O)NCC(F)(F)F: C | 1378
- CC(=O)CS(=O)(=O)[N-]CC(F)(F)F: N | 1381
- [CH2-]C(=O)CS(=O)(=O)NCC(F)(F)F: C | 1417

### CC(=O)CS(=O)(=O)NCC(N)=O

- CC(=O)CS(=O)(=O)[N-]CC(N)=O: N | 1383
- CC(=O)[CH-]S(=O)(=O)NCC(N)=O: C | 1395
- [CH2-]C(=O)CS(=O)(=O)NCC(N)=O: C | 1427
- CC(=O)CS(=O)(=O)NCC([NH-])=O: N | 1428